Relaxed molecules: calculated positions (Å); atoms in the order of the SMILES, hydrogens last

27
C9H16N2
C -1.012 1.431 -1.685
C 0.120 1.101 -1.067
C 0.213 0.761 0.398
N 0.972 -0.454 0.640
C 0.544 -1.681 0.158
C -0.668 -1.992 -0.326
C -1.034 -3.398 -0.696
N -2.066 -4.021 0.142
C 0.843 1.857 1.232
C 0.656 3.306 0.906
C 2.003 2.664 0.713
H -1.033 1.669 -2.738
H -1.951 1.465 -1.147
H 1.046 1.052 -1.629
H -0.801 0.595 0.775
H 1.969 -0.316 0.618
H 1.292 -2.460 0.243
H -1.431 -1.233 -0.438
H -1.395 -3.441 -1.725
H -0.143 -4.025 -0.651
H -2.940 -3.523 0.032
H -1.808 -3.916 1.116
H 0.881 1.606 2.283
H 0.096 3.547 0.015
H 0.533 3.992 1.730
H 2.325 2.498 -0.305
H 2.793 2.916 1.403

Bonds of each atom but hydrogen, with their lengths:
C1: C2 1.331, H12 1.080, H13 1.083
C2: C1 1.331, C3 1.507, H14 1.084
C3: C2 1.507, N4 1.453, C9 1.514, H15 1.094
N4: C3 1.453, C5 1.386, H16 1.007
C5: N4 1.386, C6 1.342, H17 1.083
C6: C5 1.342, C7 1.499, H18 1.082
C7: C6 1.499, N8 1.468, H19 1.091, H20 1.090
N8: C7 1.468, H21 1.012, H22 1.013
C9: C3 1.514, C10 1.497, C11 1.505, H23 1.081
C10: C9 1.497, C11 1.505, H24 1.080, H25 1.079
C11: C9 1.505, C10 1.505, H26 1.081, H27 1.079

Double bonds: C1=C2, C5=C6

C3 [C@@H]: H15, N4, C9 clockwise seen from C2
C5=C6 E: N4 and C7 on opposite sides

SMILES: C=C[C@@H](N/C=C/CN)C1CC1

23
C6H15OP
C -2.462 -1.406 0.497
P -1.270 -0.014 0.450
C -0.958 0.183 2.250
C 0.238 -0.954 -0.038
C 1.543 -0.159 0.061
C 1.555 1.210 -0.618
C 1.333 1.203 -2.120
O 0.033 0.787 -2.512
H -2.101 -2.225 1.122
H -3.420 -1.059 0.882
H -2.620 -1.777 -0.516
H -1.864 0.546 2.734
H -0.174 0.921 2.415
H -0.661 -0.761 2.711
H 0.073 -1.275 -1.067
H 0.311 -1.850 0.585
H 2.349 -0.765 -0.360
H 1.790 -0.019 1.116
H 0.810 1.866 -0.157
H 2.527 1.675 -0.433
H 1.540 2.202 -2.515
H 2.026 0.510 -2.599
H -0.599 1.158 -1.890

Bonds of each atom but hydrogen, with their lengths:
C1: P2 1.833, H9 1.092, H10 1.089, H11 1.090
P2: C1 1.833, C3 1.837, C4 1.843
C3: P2 1.837, H12 1.089, H13 1.089, H14 1.092
C4: P2 1.843, C5 1.531, H15 1.090, H16 1.094
C5: C4 1.531, C6 1.528, H17 1.093, H18 1.093
C6: C5 1.528, C7 1.518, H19 1.094, H20 1.093
C7: C6 1.518, O8 1.420, H21 1.094, H22 1.091
O8: C7 1.420, H23 0.961

SMILES: CP(C)CCCCO

16
C4H8N2O2
C -0.339 2.736 -1.318
O -0.883 1.601 -2.006
C -0.720 0.436 -1.411
N -0.118 0.299 -0.295
C -0.049 -1.041 0.173
O -0.496 -2.007 -0.402
C 0.666 -1.134 1.503
N 0.789 -2.459 2.066
H -0.563 3.587 -1.951
H 0.734 2.615 -1.190
H -0.805 2.839 -0.343
H -1.155 -0.382 -1.980
H 1.652 -0.688 1.370
H 0.142 -0.475 2.198
H -0.130 -2.869 2.171
H 1.275 -3.059 1.414

Bonds of each atom but hydrogen, with their lengths:
C1: O2 1.434, H9 1.084, H10 1.087, H11 1.086
O2: C1 1.434, C3 1.318
C3: O2 1.318, N4 1.275, H12 1.087
N4: C3 1.275, C5 1.421
C5: N4 1.421, O6 1.210, C7 1.513
O6: C5 1.210
C7: C5 1.513, N8 1.445, H13 1.090, H14 1.092
N8: C7 1.445, H15 1.012, H16 1.011

Double bonds: C3=N4, C5=O6

C3=N4 E: O2 and C5 on opposite sides

SMILES: CO/C=N/C(=O)CN